Reaction enthalpies from bond strengths, calculated (gas phase, 298.15 K, bond dissociation enthalpies in kJ/mol, machine-learned potential, ±2 kJ/mol)

COC(=O)CN(C)N=O + hydrogen chloride, Cl -> CN(CCl)N=O + methyl formate, COC=O: ΔH 48.0 kJ/mol
  broken: C-C in COC(=O)CN(C)N=O 339.3, Cl-H in hydrogen chloride, Cl 431.1
  formed: C-Cl in CN(CCl)N=O 306.5, C-H in methyl formate, COC=O 415.9

CS(=O)(=O)C(S)c1ccccc1 + chloromethane, CCl -> methane, C + CS(=O)(=O)C(S)(Cl)c1ccccc1: ΔH 2.5 kJ/mol
  broken: H-C in CS(=O)(=O)C(S)c1ccccc1 355.4, C-Cl in chloromethane, CCl 349.7
  formed: H-C in methane, C 438.0, C-Cl in CS(=O)(=O)C(S)(Cl)c1ccccc1 264.6

CC(=O)C=C(O)c1cccs1 + hydrogen bromide, Br -> CC(=O)Br + C=C(O)c1cccs1: ΔH 59.5 kJ/mol
  broken: C-C in CC(=O)C=C(O)c1cccs1 462.5, Br-H in hydrogen bromide, Br 364.7
  formed: C-Br in CC(=O)Br 290.0, C-H in C=C(O)c1cccs1 477.7

CNC(=O)c1ccccc1 + ammonia, N -> CNC(N)=O + benzene, c1ccccc1: ΔH -3.8 kJ/mol
  broken: C-C in CNC(=O)c1ccccc1 422.3, N-H in ammonia, N 448.6
  formed: C-N in CNC(N)=O 403.7, C-H in benzene, c1ccccc1 471.0